# Computed acidities (isolated molecules, 298.15 K, machine-learned potential, ±0.5 kcal/mol)

## O=[N+]([O-])C1OCCCS1

ion formed,atom,deprotonation enthalpy (kcal/mol)
O=[N+]([O-])[C-]1OCCCS1,C,353.0

## CC(=O)c1ccc(C#N)nn1

ion formed,atom,deprotonation enthalpy (kcal/mol)
[CH2-]C(=O)c1ccc(C#N)nn1,C,346.5